Calculated enthalpies of isomers (gas phase, 298.15 K, ±0.2 kcal/mol):

C7H10O:

isomer,enthalpy above the lowest of these (kcal/mol)
CC#C[C@@H]1C[C@@H]1CO,20.2
C#C[C@@H]1O[C@@H]1C(C)C,27.3
C=CCC(=C)[C@@H]1CO1,18.2
C#C[C@@H]1CC[C@H](O)C1,3.0
C#C[C@@H]1CCC[C@@H]1O,1.8
C#CC[C@@H]1C[C@H]1CO,25.2
C=CC[C@@H]1C[C@H]1C=O,0.0
C=C(C)C(=C)[C@@H]1CO1,12.6

C15H28ClNO:

isomer,enthalpy above the lowest of these (kcal/mol)
CC(C)[C@@H]1C[C@@H](N[C@@H]2CO[C@@H](C(C)(C)C)C2)[C@H]1Cl,1.9
CC(C)[C@@H]1C[C@@H](N[C@@H]2CO[C@@H](C(C)(C)C)C2)[C@@H]1Cl,2.0
CC(C)[C@@H]1C[C@@H](N[C@H]2CO[C@@H](C(C)(C)C)C2)[C@H]1Cl,1.5
CC(C)[C@@H]1C[C@H](N[C@@H]2CO[C@@H](C(C)(C)C)C2)[C@@H]1Cl,0.0

C7H12NO2P:

isomer,enthalpy above the lowest of these (kcal/mol)
C[C@@H]1C(=O)NC(=O)[C@H]1P(C)C,0.0
C[C@@H]1C(=O)NC(=O)[C@@H]1P(C)C,1.4

C8H12O2:

isomer,enthalpy above the lowest of these (kcal/mol)
O/C=C/C=C/C=C/CCO,0.0
O/C=C/C=C\C=C\CCO,2.8
O/C=C/C=C/C=C\CCO,1.7
O/C=C/C=C\C=C/CCO,3.6